## Reaction thermochemistry, calculated (isolated molecules, 298.15 K, ±3 kJ/mol)

| reaction | type | reaction enthalpy (kJ/mol) | Gibbs energy of reaction (kJ/mol) |
| --- | --- | --- | --- |
| CC(NO)NC1(C)SCCN1C#N + chlorine, ClCl → CC(NO)NC1(CCl)SCCN1C#N + hydrogen chloride, Cl | chlorination of a saturated carbon | -105.3 | -101.7 |
| CC(NO)NC1(C)SCCN1C#N + water, O → CC(NO)NC1(C)SCCN1C(N)=O | addition of water to the C≡N bond | -137.8 | -81.6 |
| CC(NO)Oc1cc(F)ccc1OCN(O)c1ncno1 + methane, C → ethane, CC + ONCOc1cc(F)ccc1OCN(O)c1ncno1 | exchange of groups with methane | 54.4 | 44.5 |
| CC(NO)Oc1cc(F)ccc1OCN(O)c1ncno1 + chlorine, ClCl → CC(NO)Oc1cc(F)ccc1OC(Cl)N(O)c1ncno1 + hydrogen chloride, Cl | chlorination of a saturated carbon | -99.2 | -99.2 |
| CC(O)(C[N+](=O)[O-])c1cnon1 + methane, C → ethane, CC + O=[N+]([O-])CC(O)c1cnon1 | exchange of groups with methane | 31.4 | 25.2 |